# Bond lengths and angles (calculated, isolated molecules, atoms numbered as in the SMILES, hydrogens last)

## FC(F)(F)CC(=S)OCC1CCC1

bond: length (Å)
F1-C2: 1.333
C2-F3: 1.336
C2-F4: 1.338
C2-C5: 1.512
C5-C6: 1.508
C6=S7: 1.627
C6-O8: 1.326
O8-C9: 1.439
C9-C10: 1.503
C10-C11: 1.545
C11-C12: 1.545
C12-C13: 1.545
C13-C10: 1.545

angle: value (degrees)
F1-C2-F3: 107.4
F1-C2-F4: 107.5
F1-C2-C5: 112.0
F3-C2-F4: 107.3
F3-C2-C5: 112.5
F4-C2-C5: 109.9
C2-C5-C6: 112.6
C5-C6-S7: 123.7
C5-C6-O8: 109.7
S7-C6-O8: 126.6
C6-O8-C9: 118.4
O8-C9-C10: 107.8
C9-C10-C11: 119.9
C9-C10-C13: 119.6

## C[C@H](c1noc(O)n1)c1c(S(C)(=O)=O)ccn1COc1nnc[nH]1

bond: length (Å)
C1-C2: 1.531
C2-C3: 1.499
C3:N4: 1.304
N4:O5: 1.421
O5:C6: 1.324
C6-O7: 1.313
C6:N8: 1.295
C2-C9: 1.505
C9:C10: 1.380
C10-S11: 1.740
S11-C12: 1.766
S11=O13: 1.432
S11=O14: 1.436
C10:C15: 1.424
C15:C16: 1.362
C16:N17: 1.382
N17-C18: 1.424
C18-O19: 1.444
O19-C20: 1.330
C20:N21: 1.301
N21:N22: 1.398
N22:C23: 1.301
C23:N24: 1.367
N8:C3: 1.374
N17:C9: 1.379
N24:C20: 1.357

angle: value (degrees)
C1-C2-C3: 111.8
C1-C2-C9: 112.1
C3-C2-C9: 113.0
C2-C3-N4: 121.8
C2-C3-N8: 123.1
N4-C3-N8: 115.1
C3-N4-O5: 103.1
N4-O5-C6: 105.2
O5-C6-O7: 115.9
O5-C6-N8: 115.3
O7-C6-N8: 128.7
C6-N8-C3: 101.2
C2-C9-C10: 127.9
C2-C9-N17: 125.8

## CCc1cc(CN)c2c(ccc3nc[nH]c32)c1C(C)C

bond: length (Å)
C1-C2: 1.528
C2-C3: 1.511
C3:C4: 1.410
C4:C5: 1.373
C5-C6: 1.506
C6-N7: 1.475
C5:C8: 1.420
C8:C9: 1.429
C9:C10: 1.436
C10:C11: 1.368
C11:C12: 1.408
C12:N13: 1.381
N13:C14: 1.311
C14:N15: 1.363
N15:C16: 1.376
C9:C17: 1.434
C17-C18: 1.522
C18-C19: 1.532
C18-C20: 1.532
C17:C3: 1.389
C16:C8: 1.420
C16:C12: 1.391

angle: value (degrees)
C1-C2-C3: 112.6
C2-C3-C4: 116.4
C2-C3-C17: 123.9
C4-C3-C17: 119.7
C3-C4-C5: 123.2
C4-C5-C6: 118.3
C4-C5-C8: 118.2
C6-C5-C8: 123.3
C5-C6-N7: 113.1
C5-C8-C9: 119.8
C5-C8-C16: 124.2
C9-C8-C16: 116.0
C8-C9-C10: 118.7
C8-C9-C17: 119.8

## CSCOC(=O)NCOC(C)=O

bond: length (Å)
C1-S2: 1.801
S2-C3: 1.777
C3-O4: 1.436
O4-C5: 1.349
C5=O6: 1.207
C5-N7: 1.364
N7-C8: 1.418
C8-O9: 1.441
O9-C10: 1.346
C10-C11: 1.497
C10=O12: 1.207

angle: value (degrees)
C1-S2-C3: 99.0
S2-C3-O4: 109.6
C3-O4-C5: 113.7
O4-C5-O6: 124.6
O4-C5-N7: 109.8
O6-C5-N7: 125.6
C5-N7-C8: 120.6
N7-C8-O9: 113.1
C8-O9-C10: 114.1
O9-C10-C11: 111.5
O9-C10-O12: 123.0
C11-C10-O12: 125.5

## C#CCNC(=S)NC1CCC1

bond: length (Å)
C1#C2: 1.204
C2-C3: 1.461
C3-N4: 1.452
N4-C5: 1.350
C5=S6: 1.668
C5-N7: 1.352
N7-C8: 1.437
C8-C9: 1.535
C9-C10: 1.545
C10-C11: 1.544
C11-C8: 1.552

angle: value (degrees)
C1-C2-C3: 178.9
C2-C3-N4: 109.2
C3-N4-C5: 122.0
N4-C5-S6: 122.8
N4-C5-N7: 115.2
S6-C5-N7: 122.0
C5-N7-C8: 125.7
N7-C8-C9: 116.2
N7-C8-C11: 120.2
C9-C8-C11: 88.4
C8-C9-C10: 88.0
C9-C10-C11: 88.3
C10-C11-C8: 87.5